## Bond dissociation enthalpies (calculated, gas phase, 298.15 K, ±0.03 eV)

### COC(=O)C[Si](C)(C)c1c(F)ccc(C(F)F)c1SCS

bond	radicals formed	bond dissociation enthalpy (eV)
C-S	COC(=O)C[Si](C)(C)c1c(F)ccc(C(F)F)c1[S] + [CH2]S	2.754
C-S	[CH2]Sc1c(C(F)F)ccc(F)c1[Si](C)(C)CC(=O)OC + [SH]	3.048
C-S	COC(=O)C[Si](C)(C)c1[c]c(C(F)F)ccc1F + [S]CS	3.661
S-H	COC(=O)C[Si](C)(C)c1c(F)ccc(C(F)F)c1SC[S] + [H]	3.813
C-O	[CH3] + C[Si](C)(CC([O])=O)c1c(F)ccc(C(F)F)c1SCS	3.835
C-Si	[CH2]C(=O)OC + C[Si](C)c1c(F)ccc(C(F)F)c1SCS	3.867
C-H	COC(=O)C[Si](C)(C)c1c(F)ccc(C(F)F)c1S[CH]S + [H]	3.898
C-Si	COC(=O)C[Si](C)c1c(F)ccc(C(F)F)c1SCS + [CH3]	4.026
C-H	COC(=O)[CH][Si](C)(C)c1c(F)ccc(C(F)F)c1SCS + [H]	4.144
C-C	CO[C]=O + [CH2][Si](C)(C)c1c(F)ccc(C(F)F)c1SCS	4.155
C-H	COC(=O)C[Si](C)(C)c1c(F)ccc([C](F)F)c1SCS + [H]	4.216
C-H	[CH2]OC(=O)C[Si](C)(C)c1c(F)ccc(C(F)F)c1SCS + [H]	4.321
C-H	[CH2][Si](C)(CC(=O)OC)c1c(F)ccc(C(F)F)c1SCS + [H]	4.414
C-O	C[O] + C[Si](C)(C[C]=O)c1c(F)ccc(C(F)F)c1SCS	4.415
C-C	COC(=O)C[Si](C)(C)c1c(SCS)[c]ccc1F + F[CH]F	4.552
C-F	COC(=O)C[Si](C)(C)c1c(F)ccc([CH]F)c1SCS + [F]	4.665
C-Si	COC(=O)C[Si](C)C + Fc1[c]c(SCS)c(C(F)F)cc1	4.701
C-H	COC(=O)C[Si](C)(C)c1c(F)c[c]c(C(F)F)c1SCS + [H]	4.945
C-H	COC(=O)C[Si](C)(C)c1c(F)[c]cc(C(F)F)c1SCS + [H]	4.999
C-F	COC(=O)C[Si](C)(C)c1[c]ccc(C(F)F)c1SCS + [F]	5.348

### COC(=O)C[Si](C)(C)c1nnsc1Br

bond	radicals formed	bond dissociation enthalpy (eV)
C-Br	COC(=O)C[Si](C)(C)c1[c]snn1 + [Br]	3.608
C-O	[CH3] + C[Si](C)(CC([O])=O)c1nnsc1Br	3.777
C-Si	[CH2]C(=O)OC + C[Si](C)c1nnsc1Br	3.888
C-Si	COC(=O)C[Si](C)c1nnsc1Br + [CH3]	4.014
C-C	CO[C]=O + [CH2][Si](C)(C)c1nnsc1Br	4.110
C-H	COC(=O)[CH][Si](C)(C)c1nnsc1Br + [H]	4.201
C-H	[CH2]OC(=O)C[Si](C)(C)c1nnsc1Br + [H]	4.315
C-O	C[O] + C[Si](C)(C[C]=O)c1nnsc1Br	4.358
C-H	[CH2][Si](C)(CC(=O)OC)c1nnsc1Br + [H]	4.406
C-Si	COC(=O)C[Si](C)C + Brc1[c]nns1	4.894